## Interaction energies (computed, gas phase, molecules kept rigid in the shapes that they have in contact, zero with the same shapes far apart, ±0.4 kJ/mol)

### OCCO (ethylene glycol) and S=C=S (carbon disulfide), H···S

distance (Å): energy (kJ/mol)
2.34: -5
2.54: -12
2.74: -13
2.94: -12
3.14: -11
3.44: -8
3.74: -6
4.24: -3
4.74: -2
5.74: -1
6.74: 0
8.74: 0

### SC1=NCCO1 and N (ammonia), C···N

2.86: -10
3.06: -18
3.26: -19
3.46: -18
3.66: -16
3.96: -13
4.26: -10
4.76: -6
5.26: -4
6.26: -2
7.26: -1
9.26: 0